**Calculated bond lengths and angles (isolated molecules, atoms numbered as in the SMILES, hydrogens last)**

O=[N+]([O-])[C@H]1C[C@H](Cl)O[C@]2(CCO)NNC[C@H]12:

| bond | length (Å) |
| --- | --- |
| O1=N2 | 1.220 |
| N2-O3 | 1.221 |
| N2-C4 | 1.518 |
| C4-C5 | 1.518 |
| C5-C6 | 1.514 |
| C6-Cl7 | 1.773 |
| C6-O8 | 1.407 |
| O8-C9 | 1.440 |
| C9-C10 | 1.522 |
| C10-C11 | 1.525 |
| C11-O12 | 1.415 |
| C9-N13 | 1.447 |
| N13-N14 | 1.432 |
| N14-C15 | 1.479 |
| C15-C16 | 1.540 |
| C16-C4 | 1.525 |
| C16-C9 | 1.537 |

| angle | value (degrees) |
| --- | --- |
| O1-N2-O3 | 125.1 |
| O1-N2-C4 | 116.0 |
| O3-N2-C4 | 118.9 |
| N2-C4-C5 | 111.4 |
| N2-C4-C16 | 108.5 |
| C5-C4-C16 | 112.8 |
| C4-C5-C6 | 111.0 |
| C5-C6-Cl7 | 109.9 |
| C5-C6-O8 | 111.1 |
| Cl7-C6-O8 | 106.1 |
| C6-O8-C9 | 114.2 |
| O8-C9-C10 | 112.5 |
| O8-C9-N13 | 103.1 |
| O8-C9-C16 | 109.2 |

O=[N+]([O-])[C@H]1C[C@H](Cl)O[C@]2(CCO)NNC[C@@H]12:

| bond | length (Å) |
| --- | --- |
| O1=N2 | 1.221 |
| N2-O3 | 1.220 |
| N2-C4 | 1.514 |
| C4-C5 | 1.530 |
| C5-C6 | 1.522 |
| C6-Cl7 | 1.830 |
| C6-O8 | 1.387 |
| O8-C9 | 1.423 |
| C9-C10 | 1.528 |
| C10-C11 | 1.524 |
| C11-O12 | 1.414 |
| C9-N13 | 1.467 |
| N13-N14 | 1.450 |
| N14-C15 | 1.495 |
| C15-C16 | 1.518 |
| C16-C4 | 1.521 |
| C16-C9 | 1.525 |

| angle | value (degrees) |
| --- | --- |
| O1-N2-O3 | 125.1 |
| O1-N2-C4 | 115.0 |
| O3-N2-C4 | 120.0 |
| N2-C4-C5 | 112.0 |
| N2-C4-C16 | 111.7 |
| C5-C4-C16 | 108.7 |
| C4-C5-C6 | 112.9 |
| C5-C6-Cl7 | 109.2 |
| C5-C6-O8 | 115.4 |
| Cl7-C6-O8 | 111.0 |
| C6-O8-C9 | 116.0 |
| O8-C9-C10 | 109.6 |
| O8-C9-N13 | 109.1 |
| O8-C9-C16 | 111.2 |

O=[N+]([O-])[C@H]1C[C@H](F)C[C@H](F)N1:

| bond | length (Å) |
| --- | --- |
| O1=N2 | 1.218 |
| N2-O3 | 1.220 |
| N2-C4 | 1.512 |
| C4-C5 | 1.511 |
| C5-C6 | 1.516 |
| C6-F7 | 1.393 |
| C6-C8 | 1.516 |
| C8-C9 | 1.515 |
| C9-F10 | 1.405 |
| C9-N11 | 1.420 |
| N11-C4 | 1.443 |

| angle | value (degrees) |
| --- | --- |
| O1-N2-O3 | 125.5 |
| O1-N2-C4 | 117.8 |
| O3-N2-C4 | 116.6 |
| N2-C4-C5 | 111.1 |
| N2-C4-N11 | 107.1 |
| C5-C4-N11 | 110.4 |
| C4-C5-C6 | 109.2 |
| C5-C6-F7 | 108.0 |
| C5-C6-C8 | 112.5 |
| F7-C6-C8 | 109.2 |
| C6-C8-C9 | 113.1 |
| C8-C9-F10 | 108.5 |
| C8-C9-N11 | 111.7 |
| F10-C9-N11 | 111.1 |

O=[N+]([O-])[C@H]1C[C@H](F)C[C@@H](F)N1:

| bond | length (Å) |
| --- | --- |
| O1=N2 | 1.219 |
| N2-O3 | 1.218 |
| N2-C4 | 1.549 |
| C4-C5 | 1.514 |
| C5-C6 | 1.514 |
| C6-F7 | 1.390 |
| C6-C8 | 1.513 |
| C8-C9 | 1.513 |
| C9-F10 | 1.408 |
| C9-N11 | 1.421 |
| N11-C4 | 1.425 |

| angle | value (degrees) |
| --- | --- |
| O1-N2-O3 | 125.8 |
| O1-N2-C4 | 114.9 |
| O3-N2-C4 | 119.3 |
| N2-C4-C5 | 111.4 |
| N2-C4-N11 | 110.7 |
| C5-C4-N11 | 112.5 |
| C4-C5-C6 | 111.7 |
| C5-C6-F7 | 108.2 |
| C5-C6-C8 | 110.8 |
| F7-C6-C8 | 108.8 |
| C6-C8-C9 | 109.9 |
| C8-C9-F10 | 107.3 |
| C8-C9-N11 | 111.7 |
| F10-C9-N11 | 111.1 |

O=[N+]([O-])[C@H]1C[C@@H](F)C[C@H](F)N1:

| bond | length (Å) |
| --- | --- |
| O1=N2 | 1.217 |
| N2-O3 | 1.220 |
| N2-C4 | 1.514 |
| C4-C5 | 1.513 |
| C5-C6 | 1.516 |
| C6-F7 | 1.387 |
| C6-C8 | 1.513 |
| C8-C9 | 1.513 |
| C9-F10 | 1.415 |
| C9-N11 | 1.417 |
| N11-C4 | 1.441 |

| angle | value (degrees) |
| --- | --- |
| O1-N2-O3 | 125.6 |
| O1-N2-C4 | 117.9 |
| O3-N2-C4 | 116.4 |
| N2-C4-C5 | 111.0 |
| N2-C4-N11 | 107.1 |
| C5-C4-N11 | 110.9 |
| C4-C5-C6 | 108.6 |
| C5-C6-F7 | 108.5 |
| C5-C6-C8 | 111.1 |
| F7-C6-C8 | 109.0 |
| C6-C8-C9 | 109.9 |
| C8-C9-F10 | 107.2 |
| C8-C9-N11 | 111.9 |
| F10-C9-N11 | 110.9 |

O=[N+]([O-])[C@H]1C[C@@H](O)S[C@@H]1OCc1ccccc1:

| bond | length (Å) |
| --- | --- |
| O1=N2 | 1.217 |
| N2-O3 | 1.224 |
| N2-C4 | 1.507 |
| C4-C5 | 1.512 |
| C5-C6 | 1.536 |
| C6-O7 | 1.392 |
| C6-S8 | 1.850 |
| S8-C9 | 1.816 |
| C9-O10 | 1.405 |
| O10-C11 | 1.429 |
| C11-C12 | 1.503 |
| C12:C13 | 1.392 |
| C13:C14 | 1.393 |
| C14:C15 | 1.389 |
| C15:C16 | 1.393 |
| C16:C17 | 1.388 |
| C9-C4 | 1.525 |
| C17:C12 | 1.396 |

| angle | value (degrees) |
| --- | --- |
| O1-N2-O3 | 124.8 |
| O1-N2-C4 | 116.1 |
| O3-N2-C4 | 119.1 |
| N2-C4-C5 | 113.4 |
| N2-C4-C9 | 108.3 |
| C5-C4-C9 | 107.0 |
| C4-C5-C6 | 110.3 |
| C5-C6-O7 | 114.9 |
| C5-C6-S8 | 105.8 |
| O7-C6-S8 | 111.5 |
| C6-S8-C9 | 94.7 |
| S8-C9-O10 | 114.8 |
| S8-C9-C4 | 105.0 |
| O10-C9-C4 | 104.8 |